# Calculated tautomeric equilibria (gas phase, 298.15 K, ±0.016 eV)

| tautomer A | tautomer B | ΔH (A to B) (eV) | ΔG (A to B) (eV) | B at equilibrium (%) |
| --- | --- | --- | --- | --- |
| C=CCNC[N+](=O)[O-] | C=CCNC=[N+]([O-])O | 0.502 | 0.477 | <1 |
| COC(=O)C(O)C=O | COC(O)=C(O)C=O | 0.419 | 0.426 | <1 |
| COC(=O)C(O)C=O | COC(=O)C(O)=CO | -0.128 | -0.115 | 99 |
| COC(=O)C(O)C=O | COC(=O)C(=O)CO | 0.012 | -0.001 | 51 |
| COC(=O)C(O)C=O | COC(O)C(=O)C=O | 0.782 | 0.756 | <1 |
| CC=CC(=O)CN | CC=CC(O)C=N | 0.421 | 0.459 | <1 |
| CC=CC(=O)CN | CC=CC(O)=CN | 0.220 | 0.262 | <1 |
| CC=CC(=O)CN | C=CCC(=O)CN | 0.191 | 0.194 | <1 |
| CC=CC(=O)CN | C=CC=C(O)CN | 0.344 | 0.403 | <1 |
| FC(F)Nc1ccco1 | FC(F)N=C1CC=CO1 | 0.205 | 0.208 | <1 |